Computed deprotonation enthalpies of C#Cc1cccc(C(=O)OCN)c1 (isolated molecules, 298.15 K, ±2 kJ/mol):

| ion formed | atom | deprotonation enthalpy (kJ/mol) |
| --- | --- | --- |
| [C-]#Cc1cccc(C(=O)OCN)c1 | C | 1537 |